# Isomers (computed, isolated molecules, 298.15 K)

## C7H11N3O (±2 kJ/mol)

isomer: ΔH relative to the lowest isomer listed (kJ/mol)
- CC(=O)c1nc(N(C)C)c[nH]1: 0.2
- CNc1nnccc1CCO: 98.2
- NCc1ccnc(CCO)n1: 0.0
- CC(C)CC(=O)c1nnc[nH]1: 14.3

## C12H15ClN6O2 (±1.3 kJ/mol)

- C#CN1C[C@](Cl)(/C=N\O)CC[C@@H]1NC(=O)Nc1cnc[nH]1: 24.6
- C#CN1C[C@](Cl)(/C=N/O)CC[C@H]1NC(=O)Nc1cnc[nH]1: 0.0
- C#CN1C[C@](Cl)(/C=N/O)CC[C@@H]1NC(=O)Nc1cnc[nH]1: 1.7
- C#CN1C[C@](Cl)(/C=N\O)CC[C@H]1NC(=O)Nc1cnc[nH]1: 11.0

## C11H22N4OS (±1.1 kJ/mol)

- CN(C)[C@]1(C)C[C@H](CO)[C@](C)(NN)S[C@H]1C#N: 20.7
- CN(C)[C@]1(C)C[C@H](CO)[C@](C)(NN)S[C@@H]1C#N: 4.9
- CN(C)[C@]1(C)C[C@@H](CO)[C@](C)(NN)S[C@H]1C#N: 0.0

## C13H14O (±3 kJ/mol)

- CC#C[C@H](C=O)CCc1ccccc1: 42.2
- C#C[C@H]1CCC[C@H](c2ccccc2)O1: 57.1
- O=C(/C=C/C1CC1)Cc1ccccc1: 0.0

## C17H25N3O2 (±1.3 kJ/mol)

- CCCC(=O)c1cccc(C(=O)N[C@]2(N)NCC[C@H]2CC)c1: 0.0
- CCCC(=O)c1cccc(C(=O)N[C@]2(N)NCC[C@@H]2CC)c1: 6.3

## C13H18O2 (±1 kJ/mol)

- C=C(C)C[C@H](O)[C@H](O)Cc1ccccc1: 0.0
- C=C(C)C[C@H](O)[C@@H](O)Cc1ccccc1: 2.5

## C9H13F3N4O (±3 kJ/mol)

- FC(F)(F)OC1(Nc2ncn[nH]2)CCCCC1: 0.0
- CNc1cc(CN)c(N)c(OC(F)(F)F)c1N: 7.0
- C[C@H](c1nnn(C(F)(F)F)n1)[C@@H]1CC[C@H](O)C1: 150.1

## C11H16N2OS (±1 kJ/mol)

- c1nsnc1CCC[C@H]1[C@@H]2CCOC[C@H]12: 0.0
- c1nsnc1CCC[C@H]1[C@H]2CCOC[C@H]12: 127.7
- c1nsnc1CCC[C@H]1[C@@H]2CCOC[C@@H]12: 130.1
- c1nsnc1CCC[C@H]1[C@H]2CCOC[C@@H]12: 10.2